## Isomers (calculated, isolated molecules, 298.15 K)

### C11H13F3O2 (±0.3 kcal/mol)

{"isomer": "FC(F)(F)O[C@H]1CC[C@@H](c2ccco2)CC1", "enthalpy_above_the_lowest_of_these_kcal_per_mol": 0.4}
{"isomer": "FC(F)(F)O[C@H]1CC[C@H](c2ccco2)CC1", "enthalpy_above_the_lowest_of_these_kcal_per_mol": 0.0}

### C3H5BrClN (±0.16 kcal/mol)

{"isomer": "ClC[C@@H]1C[N@]1Br", "enthalpy_above_the_lowest_of_these_kcal_per_mol": 2.1}
{"isomer": "ClC[C@@H]1C[N@@]1Br", "enthalpy_above_the_lowest_of_these_kcal_per_mol": 0.0}

### C11H15N3O2 (±0.3 kcal/mol)

{"isomer": "C/N=C(/CN(C)C)c1ccc([N+](=O)[O-])cc1", "enthalpy_above_the_lowest_of_these_kcal_per_mol": 0.5}
{"isomer": "C/N=C(\\CN(C)C)c1ccc([N+](=O)[O-])cc1", "enthalpy_above_the_lowest_of_these_kcal_per_mol": 0.0}

### C11H18O2S (±0.2 kcal/mol)

{"isomer": "CC(=O)[C@@]12CC[C@@H]1OC[C@H](S)C[C@@H]2C", "enthalpy_above_the_lowest_of_these_kcal_per_mol": 2.5}
{"isomer": "CC(=O)[C@@]12CC[C@H]1OC[C@@H](S)C[C@@H]2C", "enthalpy_above_the_lowest_of_these_kcal_per_mol": 8.3}
{"isomer": "CC(=O)[C@@]12CC[C@@H]1OC[C@H](S)C[C@H]2C", "enthalpy_above_the_lowest_of_these_kcal_per_mol": 0.1}
{"isomer": "CC(=O)[C@@]12CC[C@@H]1OC[C@@H](S)C[C@H]2C", "enthalpy_above_the_lowest_of_these_kcal_per_mol": 0.0}

### C17H22N2O3 (±0.3 kcal/mol)

{"isomer": "CC(=O)[C@@H](COc1ccccc1)[C@H](C)c1[nH]ncc1CCO", "enthalpy_above_the_lowest_of_these_kcal_per_mol": 0.0}
{"isomer": "CC(=O)[C@@H](COc1ccccc1)[C@@H](C)c1[nH]ncc1CCO", "enthalpy_above_the_lowest_of_these_kcal_per_mol": 1.9}

### C10H14O (±0.2 kcal/mol)

{"isomer": "C#C[C@@H]1CCC[C@H](C(C)=O)C1", "enthalpy_above_the_lowest_of_these_kcal_per_mol": 0.4}
{"isomer": "C#C[C@@H]1CCC[C@@H](C(C)=O)C1", "enthalpy_above_the_lowest_of_these_kcal_per_mol": 0.0}

### C9H11NO2 (±0.2 kcal/mol)

{"isomer": "C#CCCC(=O)O/N=C/C1CC1", "enthalpy_above_the_lowest_of_these_kcal_per_mol": 0.0}
{"isomer": "C#CCCC(=O)O/N=C\\C1CC1", "enthalpy_above_the_lowest_of_these_kcal_per_mol": 0.1}

### C8H6ClN (±0.5 kcal/mol)

{"isomer": "Clc1ccc2[nH]ccc2c1", "enthalpy_above_the_lowest_of_these_kcal_per_mol": 0.0}
{"isomer": "Cc1ccc(C#N)cc1Cl", "enthalpy_above_the_lowest_of_these_kcal_per_mol": 4.8}
{"isomer": "CC#Cc1cc(Cl)ccn1", "enthalpy_above_the_lowest_of_these_kcal_per_mol": 42.4}
{"isomer": "N#Cc1ccc(CCl)cc1", "enthalpy_above_the_lowest_of_these_kcal_per_mol": 7.7}